# Proton affinities of N#CCBCN, calculated (isolated molecules, 298.15 K, ±1.8 kJ/mol)

{"ion_formed": "N#CCBC[NH3+]", "atom": "N", "proton_affinity_kj_per_mol": 916}
{"ion_formed": "[NH+]#CCBCN", "atom": "N", "proton_affinity_kj_per_mol": 832}